# Computed enthalpies of isomers (gas phase, 298.15 K)

## C5H11NO (±0.17 kcal/mol)

isomer: ΔH relative to the lowest isomer listed (kcal/mol)
- CCC/C(C)=N\O: 0.2
- CCC/C(C)=N/O: 0.0

## C16H18N2O (±0.3 kcal/mol)

- c1cnc2cc(N[C@@]34CC[C@H]3CCCO4)ccc2c1: 11.8
- c1cnc2cc(N[C@@]34CC[C@@H]3CCCO4)ccc2c1: 0.0

## C6H10BrFO (±0.19 kcal/mol)

- FCCC[C@@H](Br)[C@H]1CO1: 0.8
- FCCC[C@@H](Br)[C@@H]1CO1: 0.0

## C6H7NO5 (±0.5 kcal/mol)

- O=C[C@@H](/C=C/CC(=O)O)[N+](=O)[O-]: 88.8
- COC(=O)CC(=O)O/N=C/C=O: 59.1
- CC(=O)O[C@@H](O)C(=O)OCC#N: 18.0
- NC(=O)/C=C/C(=O)OCC(=O)O: 0.7
- NC(=O)C(=O)CCC(=O)C(=O)O: 0.0

## C11H11NO (±0.6 kcal/mol)

- C#CCC(=O)c1cccc(CN)c1: 40.8
- C#Cc1cccc(C(=O)CCN)c1: 36.3
- C#C[C@@H](NC(C)=O)c1ccccc1: 28.3
- C#CCNC(=O)c1cccc(C)c1: 27.2
- C#Cc1cccc(C(=O)NCC)c1: 23.7
- C#CC[C@@H](C(N)=O)c1ccccc1: 22.0
- CC#C[C@@H](C(N)=O)c1ccccc1: 19.5
- N#Cc1cccc(/C=C/CCO)c1: 15.4
- CCc1cccc(C(=O)CC#N)c1: 1.7
- CC(=O)C[C@@H](C#N)c1ccccc1: 1.3
- CC(=O)[C@@H](CC#N)c1ccccc1: 0.1
- CCCC(=O)c1cccc(C#N)c1: 0.0

## C11H10F3NO3 (±0.3 kcal/mol)

- COc1ccc(/C=N\OC(=O)CC(F)(F)F)cc1: 1.5
- COc1ccc(/C=N/OC(=O)CC(F)(F)F)cc1: 0.0

## C13H23NO3 (±0.3 kcal/mol)

- COC(=O)[C@@H]1CC[C@H]2CCN(CCO)C[C@H]2C1: 8.4
- COC(=O)[C@@H]1CC[C@@H]2CCN(CCO)C[C@@H]2C1: 8.0
- COC(=O)[C@@H]1CC[C@@H]2CCN(CCO)C[C@H]2C1: 0.4
- COC(=O)[C@@H]1CC[C@H]2CCN(CCO)C[C@@H]2C1: 0.0

## C11H16FN2OP (±0.7 kcal/mol)

- CP(C)CNC(=O)[C@@H](N)c1ccc(F)cc1: 0.8
- CP(C)[C@@H](N)C(=O)NCc1ccc(F)cc1: 0.0